# Conformers, computed (isolated molecules, atoms numbered as in the SMILES, hydrogens last, from a machine-learned potential, ±0.1 kcal/mol)

## C=C[C@H](C=O)N(C)C

{"conformer": "1", "shape": "C1-C2-C3-C4 -108°; C2-C3-C4-O5 106°; C2-C3-N6-C7 -59°", "energy_above_the_lowest_kcal_per_mol": 0.00}
{"conformer": "2", "shape": "C1-C2-C3-C4 92°; C2-C3-C4-O5 99°; C2-C3-N6-C7 -67°", "energy_above_the_lowest_kcal_per_mol": 0.39}
{"conformer": "3", "shape": "C1-C2-C3-C4 -134°; C2-C3-C4-O5 8°; C2-C3-N6-C7 54°", "energy_above_the_lowest_kcal_per_mol": 0.54}
{"conformer": "4", "shape": "C1-C2-C3-C4 -101°; C2-C3-C4-O5 -110°; C2-C3-N6-C7 -59°", "energy_above_the_lowest_kcal_per_mol": 1.21}
{"conformer": "5", "shape": "C1-C2-C3-C4 16°; C2-C3-C4-O5 -120°; C2-C3-N6-C7 63°", "energy_above_the_lowest_kcal_per_mol": 1.99}

## C=C[C@H](C=O)NC(C)=O

{"conformer": "1", "shape": "C1-C2-C3-C4 -113°; C2-C3-C4-O5 -121°; C2-C3-N6-C7 -86°; C3-N6-C7-C8 -173°", "energy_above_the_lowest_kcal_per_mol": 0.00}
{"conformer": "2", "shape": "C1-C2-C3-C4 119°; C2-C3-C4-O5 -125°; C2-C3-N6-C7 -89°; C3-N6-C7-C8 -172°", "energy_above_the_lowest_kcal_per_mol": 0.22}
{"conformer": "3", "shape": "C1-C2-C3-C4 -107°; C2-C3-C4-O5 -110°; C2-C3-N6-C7 -163°; C3-N6-C7-C8 -168°", "energy_above_the_lowest_kcal_per_mol": 1.86}
{"conformer": "4", "shape": "C1-C2-C3-C4 145°; C2-C3-C4-O5 23°; C2-C3-N6-C7 -148°; C3-N6-C7-C8 -177°", "energy_above_the_lowest_kcal_per_mol": 1.88}

## C=C[C@H](C=O)Oc1ccccc1

{"conformer": "1", "shape": "C1-C2-C3-C4 115°; C2-C3-C4-O5 85°; C2-C3-O6-C7 -172°; C3-O6-C7-C8 -1°", "energy_above_the_lowest_kcal_per_mol": 0.00}
{"conformer": "2", "shape": "C1-C2-C3-C4 115°; C2-C3-C4-O5 71°; C2-C3-O6-C7 -84°; C3-O6-C7-C8 -171°", "energy_above_the_lowest_kcal_per_mol": 0.22}
{"conformer": "3", "shape": "C1-C2-C3-C4 -104°; C2-C3-C4-O5 95°; C2-C3-O6-C7 -172°; C3-O6-C7-C8 -179°", "energy_above_the_lowest_kcal_per_mol": 1.02}
{"conformer": "4", "shape": "C1-C2-C3-C4 -30°; C2-C3-C4-O5 89°; C2-C3-O6-C7 -171°; C3-O6-C7-C8 0°", "energy_above_the_lowest_kcal_per_mol": 1.05}

## C=C[C@H](C=O)S(C)(=O)=O

{"conformer": "1", "shape": "C1-C2-C3-C4 -156°; C2-C3-C4-O5 -27°; C2-C3-S6-C7 52°", "energy_above_the_lowest_kcal_per_mol": 0.00}
{"conformer": "2", "shape": "C1-C2-C3-C4 -124°; C2-C3-C4-O5 145°; C2-C3-S6-C7 -173°", "energy_above_the_lowest_kcal_per_mol": 0.68}
{"conformer": "3", "shape": "C1-C2-C3-C4 8°; C2-C3-C4-O5 -47°; C2-C3-S6-C7 62°", "energy_above_the_lowest_kcal_per_mol": 1.03}
{"conformer": "4", "shape": "C1-C2-C3-C4 51°; C2-C3-C4-O5 148°; C2-C3-S6-C7 -170°", "energy_above_the_lowest_kcal_per_mol": 1.19}
{"conformer": "5", "shape": "C1-C2-C3-C4 -128°; C2-C3-C4-O5 6°; C2-C3-S6-C7 -62°", "energy_above_the_lowest_kcal_per_mol": 1.19}